# Conformers, calculated (isolated molecules, atoms numbered as in the SMILES, hydrogens last, from a machine-learned potential, ±0.1 kcal/mol)

## NS(=O)(=O)[C@H]1C[C@@H](Nc2ccoc2)C[C@H]1/N=N/c1cnnnc1

conformer,shape,ΔE (kcal/mol)
1,H24-N1-S2-O3 -112°; N1-S2-C5-C6 -53°; C6-C7-N8-C9 174°; C7-N8-C9-C10 -167°; C14-C15-N16-N17 -105°,0.00
2,H24-N1-S2-O3 45°; N1-S2-C5-C6 -80°; C6-C7-N8-C9 -170°; C7-N8-C9-C10 172°; C14-C15-N16-N17 -134°,0.86
3,H24-N1-S2-O3 -1°; N1-S2-C5-C6 -178°; C6-C7-N8-C9 178°; C7-N8-C9-C10 52°; C14-C15-N16-N17 -126°,0.97
4,H24-N1-S2-O3 -140°; N1-S2-C5-C6 -177°; C6-C7-N8-C9 -62°; C7-N8-C9-C10 -54°; C14-C15-N16-N17 -135°,1.19
5,H24-N1-S2-O3 -3°; N1-S2-C5-C6 -178°; C6-C7-N8-C9 -178°; C7-N8-C9-C10 -167°; C14-C15-N16-N17 -133°,1.45

## C=C[C@H]1CC[C@]2(F)N[C@]3(C(C)(C)C)NCN[C@H]3C[C@H]2C1

conformer,shape,ΔE (kcal/mol)
1,C1-C2-C3-C4 119°; N8-C9-C10-C11 -34°; C2 on C3 equatorial; F7 on C6 axial; N8 on C6 equatorial; C18 on C19 equatorial; C5 on C6 equatorial; F7 on C6 axial; C10 on C9 axial; N14 on C9 equatorial; N16 on C17 equatorial; C20 on C19 equatorial,0.00
2,C1-C2-C3-C4 -122°; N8-C9-C10-C11 88°; C2 on C3 equatorial; F7 on C6 axial; N8 on C6 equatorial; C18 on C19 equatorial; C5 on C6 equatorial; F7 on C6 axial; C10 on C9 axial; N14 on C9 equatorial; N16 on C17 equatorial; C20 on C19 equatorial,0.48
3,C1-C2-C3-C4 -2°; N8-C9-C10-C11 -33°; C2 on C3 equatorial; F7 on C6 axial; N8 on C6 equatorial; C18 on C19 equatorial; C5 on C6 equatorial; F7 on C6 axial; C10 on C9 axial; N14 on C9 equatorial; N16 on C17 equatorial; C20 on C19 equatorial,0.53
4,C1-C2-C3-C4 -2°; N8-C9-C10-C11 -153°; C2 on C3 equatorial; F7 on C6 axial; N8 on C6 equatorial; C18 on C19 equatorial; C5 on C6 equatorial; F7 on C6 axial; C10 on C9 axial; N14 on C9 equatorial; N16 on C17 equatorial; C20 on C19 equatorial,5.13

## CC(=O)C[C@H]1C(=O)NC(=O)[C@H]1CC(=O)O

conformer,shape,ΔE (kcal/mol)
1,C1-C2-C4-C5 -174°; C2-C4-C5-C6 167°; C9-C11-C12-C13 55°; C11-C12-C13-O14 4°; C12-C13-O15-H26 179°,0.00
2,C1-C2-C4-C5 178°; C2-C4-C5-C6 161°; C9-C11-C12-C13 -168°; C11-C12-C13-O14 -116°; C12-C13-O15-H26 -175°,0.52
3,C1-C2-C4-C5 175°; C2-C4-C5-C6 -55°; C9-C11-C12-C13 -168°; C11-C12-C13-O14 -107°; C12-C13-O15-H26 -179°,1.10
4,C1-C2-C4-C5 -134°; C2-C4-C5-C6 75°; C9-C11-C12-C13 57°; C11-C12-C13-O14 -2°; C12-C13-O15-H26 178°,1.68
5,C1-C2-C4-C5 178°; C2-C4-C5-C6 -58°; C9-C11-C12-C13 -86°; C11-C12-C13-O14 -122°; C12-C13-O15-H26 -1°; hydrogen bond O15-H···O10 1.76 Å,2.06

## CC(=O)C[C@H]1C(=O)NC(=O)[C@@H]1CC(=O)O

conformer,shape,ΔE (kcal/mol)
1,C1-C2-C4-C5 180°; C2-C4-C5-C6 -59°; C9-C11-C12-C13 171°; C11-C12-C13-O14 -6°; C12-C13-O15-H26 179°,0.00
2,C1-C2-C4-C5 -179°; C2-C4-C5-C6 172°; C9-C11-C12-C13 -59°; C11-C12-C13-O14 0°; C12-C13-O15-H26 -180°,0.22
3,C1-C2-C4-C5 173°; C2-C4-C5-C6 -56°; C9-C11-C12-C13 -59°; C11-C12-C13-O14 2°; C12-C13-O15-H26 -179°,0.80

## COC(=O)C[C@H](CCO)N=O

conformer,shape,ΔE (kcal/mol)
1,C1-O2-C3-O4 0°; O2-C3-C5-C6 165°; C3-C5-C6-C7 -85°; C5-C6-C7-C8 65°; C6-C7-C8-O9 60°; hydrogen bond O9-H···O4 1.97 Å,0.00
2,C1-O2-C3-O4 2°; O2-C3-C5-C6 114°; C3-C5-C6-C7 53°; C5-C6-C7-C8 63°; C6-C7-C8-O9 -63°; hydrogen bond O9-H···O4 1.98 Å,1.76
3,C1-O2-C3-O4 1°; O2-C3-C5-C6 163°; C3-C5-C6-C7 -63°; C5-C6-C7-C8 -52°; C6-C7-C8-O9 77°,2.82
4,C1-O2-C3-O4 1°; O2-C3-C5-C6 166°; C3-C5-C6-C7 -85°; C5-C6-C7-C8 61°; C6-C7-C8-O9 -74°,2.91
5,C1-O2-C3-O4 -3°; O2-C3-C5-C6 -65°; C3-C5-C6-C7 -87°; C5-C6-C7-C8 52°; C6-C7-C8-O9 55°,3.31

## C=CC/C=N/CC(C)C

conformer,shape,ΔE (kcal/mol)
1,C1-C2-C3-C4 -115°; C2-C3-C4-N5 -113°; C4-N5-C6-C7 -122°; N5-C6-C7-C8 -174°,0.00
2,C1-C2-C3-C4 -114°; C2-C3-C4-N5 -115°; C4-N5-C6-C7 123°; N5-C6-C7-C8 62°,0.55